**Geometry (calculated, isolated molecules, Å, at the energy minimum)**

32
C8H17N3O2S2
C 0.537 1.441 1.992
N -2.213 -1.455 -2.705
H 0.297 -0.599 -2.078
H 1.489 1.136 2.424
H -1.768 -1.986 1.150
N 1.871 0.029 -0.084
H -0.393 -1.061 2.959
H 0.893 2.126 -1.296
C -0.698 -2.183 1.167
H 0.195 3.408 1.072
C -0.243 -0.633 -1.130
H -0.738 2.078 -0.643
O -2.772 -0.441 -0.455
H -1.195 0.454 1.198
H 1.810 2.766 0.826
H 1.984 -0.905 0.289
N 2.476 0.088 -1.381
C -0.124 0.254 1.286
H 1.087 -1.362 2.072
H 2.606 -0.846 -1.754
H -0.531 -3.172 1.593
C 0.437 0.340 -0.142
S -0.125 -2.348 -0.549
H -2.643 -2.275 -2.304
H 3.393 0.495 -1.266
C 0.301 1.835 -0.432
H -0.091 1.812 2.802
C 0.758 2.496 0.882
C 0.032 -1.102 1.952
O -1.974 0.952 -2.348
S -1.935 -0.268 -1.604
H -2.721 -1.074 -3.490

Structure: NN[C@]12CCC[C@@H]1CCS[C@H]2S(N)(=O)=O

32
C8H17N3O2S2
N -1.792 1.429 1.307
N -1.362 0.875 -3.606
H -1.852 1.878 2.209
C 2.554 0.522 -0.904
S -1.665 0.792 -2.005
C -0.698 -1.676 2.039
H -1.290 -0.032 -4.044
H -0.887 -2.737 2.195
C -0.152 0.198 -1.243
C -1.212 -1.217 0.664
H 1.432 -2.215 2.267
H 3.396 1.204 -1.008
H -1.218 -1.131 2.824
C 2.327 0.115 0.547
H -2.097 2.080 0.592
C 1.107 -0.777 0.671
H -0.609 1.505 -3.846
H 1.030 -0.591 2.817
H 0.078 -0.725 -1.782
H 2.748 -0.354 -1.525
H 2.212 0.999 1.176
N -0.424 1.065 1.117
H 3.211 -0.422 0.901
C -0.233 -0.112 0.270
H -2.240 -0.875 0.681
O -2.656 -0.217 -1.840
H 0.096 1.837 0.715
H -1.130 -2.021 -0.070
O -1.872 2.136 -1.569
H 1.242 -1.620 -0.019
S 1.144 1.432 -1.590
C 0.812 -1.343 2.061

Structure: NN[C@]12CCC[C@@H]1CCS[C@@H]2S(N)(=O)=O

28
C8H15N3O2
H 2.641 -0.775 1.707
C 0.552 -1.487 1.576
H -0.140 2.073 -2.043
C -0.973 0.069 -1.978
H 0.045 2.206 2.029
H -0.737 -0.106 2.228
C 0.855 0.879 -0.548
H -2.054 1.292 0.961
H -0.192 3.295 0.830
H 0.940 0.871 -2.730
H -1.887 0.588 -2.254
C -1.086 -0.528 -0.567
H 0.529 -1.873 2.599
C -0.321 0.453 0.330
N -0.653 2.609 1.410
C -0.425 -1.901 -0.511
O -0.249 -2.358 0.824
H -0.815 -0.721 -2.714
O 2.507 -2.322 0.416
C 2.026 -1.529 1.182
H -2.120 -0.620 -0.226
H -1.051 -2.642 -1.002
N -1.182 1.602 0.551
H 1.613 0.097 -0.570
N 0.083 -0.120 1.630
H 0.539 -1.884 -1.027
H 1.332 1.780 -0.168
C 0.223 1.054 -1.932

Structure: NN[C@]12CCC[C@H]1CO[C@@H](C=O)N2